# Bond lengths and angles, computed (gas phase, atoms numbered as in the SMILES, hydrogens last)

## COC(=O)c1cccc2c1CC[C@@H]2C(F)F

{"bond": "C1-O2", "length_angstrom": 1.431}
{"bond": "O2-C3", "length_angstrom": 1.343}
{"bond": "C3=O4", "length_angstrom": 1.208}
{"bond": "C3-C5", "length_angstrom": 1.484}
{"bond": "C5:C6", "length_angstrom": 1.399}
{"bond": "C6:C7", "length_angstrom": 1.388}
{"bond": "C7:C8", "length_angstrom": 1.393}
{"bond": "C8:C9", "length_angstrom": 1.389}
{"bond": "C9:C10", "length_angstrom": 1.397}
{"bond": "C10-C11", "length_angstrom": 1.506}
{"bond": "C11-C12", "length_angstrom": 1.535}
{"bond": "C12-C13", "length_angstrom": 1.538}
{"bond": "C13-C14", "length_angstrom": 1.503}
{"bond": "C14-F15", "length_angstrom": 1.362}
{"bond": "C14-F16", "length_angstrom": 1.360}
{"bond": "C10:C5", "length_angstrom": 1.396}
{"bond": "C13-C9", "length_angstrom": 1.512}

{"angle": "C1-O2-C3", "value_degrees": 114.3}
{"angle": "O2-C3-O4", "value_degrees": 122.9}
{"angle": "O2-C3-C5", "value_degrees": 112.4}
{"angle": "O4-C3-C5", "value_degrees": 124.7}
{"angle": "C3-C5-C6", "value_degrees": 120.8}
{"angle": "C3-C5-C10", "value_degrees": 120.1}
{"angle": "C6-C5-C10", "value_degrees": 119.1}
{"angle": "C5-C6-C7", "value_degrees": 120.7}
{"angle": "C6-C7-C8", "value_degrees": 120.5}
{"angle": "C7-C8-C9", "value_degrees": 118.9}
{"angle": "C8-C9-C10", "value_degrees": 121.1}
{"angle": "C8-C9-C13", "value_degrees": 128.6}
{"angle": "C10-C9-C13", "value_degrees": 110.2}
{"angle": "C9-C10-C11", "value_degrees": 110.5}

## CSCC[C@@H]1C[C@@H](SC)Cc2c1csc2CN

{"bond": "C1-S2", "length_angstrom": 1.799}
{"bond": "S2-C3", "length_angstrom": 1.809}
{"bond": "C3-C4", "length_angstrom": 1.521}
{"bond": "C4-C5", "length_angstrom": 1.538}
{"bond": "C5-C6", "length_angstrom": 1.533}
{"bond": "C6-C7", "length_angstrom": 1.527}
{"bond": "C7-S8", "length_angstrom": 1.811}
{"bond": "S8-C9", "length_angstrom": 1.801}
{"bond": "C7-C10", "length_angstrom": 1.526}
{"bond": "C10-C11", "length_angstrom": 1.505}
{"bond": "C11:C12", "length_angstrom": 1.431}
{"bond": "C12:C13", "length_angstrom": 1.369}
{"bond": "C13:S14", "length_angstrom": 1.710}
{"bond": "S14:C15", "length_angstrom": 1.720}
{"bond": "C15-C16", "length_angstrom": 1.496}
{"bond": "C16-N17", "length_angstrom": 1.460}
{"bond": "C12-C5", "length_angstrom": 1.506}
{"bond": "C15:C11", "length_angstrom": 1.371}

{"angle": "C1-S2-C3", "value_degrees": 98.2}
{"angle": "S2-C3-C4", "value_degrees": 111.4}
{"angle": "C3-C4-C5", "value_degrees": 115.5}
{"angle": "C4-C5-C6", "value_degrees": 110.1}
{"angle": "C4-C5-C12", "value_degrees": 112.7}
{"angle": "C6-C5-C12", "value_degrees": 109.7}
{"angle": "C5-C6-C7", "value_degrees": 111.8}
{"angle": "C6-C7-S8", "value_degrees": 107.7}
{"angle": "C6-C7-C10", "value_degrees": 110.3}
{"angle": "S8-C7-C10", "value_degrees": 112.7}
{"angle": "C7-S8-C9", "value_degrees": 100.4}
{"angle": "C7-C10-C11", "value_degrees": 111.3}
{"angle": "C10-C11-C12", "value_degrees": 122.3}
{"angle": "C10-C11-C15", "value_degrees": 125.0}

## CSCC[C@@H]1C[C@H](SC)Cc2c1csc2CN

{"bond": "C1-S2", "length_angstrom": 1.799}
{"bond": "S2-C3", "length_angstrom": 1.809}
{"bond": "C3-C4", "length_angstrom": 1.523}
{"bond": "C4-C5", "length_angstrom": 1.530}
{"bond": "C5-C6", "length_angstrom": 1.530}
{"bond": "C6-C7", "length_angstrom": 1.523}
{"bond": "C7-S8", "length_angstrom": 1.811}
{"bond": "S8-C9", "length_angstrom": 1.801}
{"bond": "C7-C10", "length_angstrom": 1.525}
{"bond": "C10-C11", "length_angstrom": 1.501}
{"bond": "C11:C12", "length_angstrom": 1.429}
{"bond": "C12:C13", "length_angstrom": 1.370}
{"bond": "C13:S14", "length_angstrom": 1.708}
{"bond": "S14:C15", "length_angstrom": 1.716}
{"bond": "C15-C16", "length_angstrom": 1.495}
{"bond": "C16-N17", "length_angstrom": 1.466}
{"bond": "C12-C5", "length_angstrom": 1.509}
{"bond": "C15:C11", "length_angstrom": 1.371}

{"angle": "C1-S2-C3", "value_degrees": 98.2}
{"angle": "S2-C3-C4", "value_degrees": 111.1}
{"angle": "C3-C4-C5", "value_degrees": 114.5}
{"angle": "C4-C5-C6", "value_degrees": 112.0}
{"angle": "C4-C5-C12", "value_degrees": 111.5}
{"angle": "C6-C5-C12", "value_degrees": 110.1}
{"angle": "C5-C6-C7", "value_degrees": 111.3}
{"angle": "C6-C7-S8", "value_degrees": 112.8}
{"angle": "C6-C7-C10", "value_degrees": 110.2}
{"angle": "S8-C7-C10", "value_degrees": 107.8}
{"angle": "C7-S8-C9", "value_degrees": 99.9}
{"angle": "C7-C10-C11", "value_degrees": 110.4}
{"angle": "C10-C11-C12", "value_degrees": 122.7}
{"angle": "C10-C11-C15", "value_degrees": 124.5}